# Computed conformers (isolated molecules, atoms numbered as in the SMILES, hydrogens last, ±0.4 kJ/mol)

## CN(C)N1C[C@H](S)CC1=O

conformer	shape	relative energy (kJ/mol)
1	C1-N2-N4-C5 -128°; C5-C6-S7-H20 -63°	0.00
2	C1-N2-N4-C5 -108°; C5-C6-S7-H20 -59°	0.26
3	C1-N2-N4-C5 -129°; C5-C6-S7-H20 67°	0.45
4	C1-N2-N4-C5 -126°; C5-C6-S7-H20 173°	1.37
5	C1-N2-N4-C5 -65°; C5-C6-S7-H20 -64°	11.23

## CCc1cc(C(F)(F)F)cc(Cl)n1

conformer	shape	relative energy (kJ/mol)
1	C1-C2-C3-C4 -104°; C4-C5-C6-F7 45°	0.00
2	C1-C2-C3-C4 -108°; C4-C5-C6-F7 30°	0.08

## COc1nc[nH]c1NC(=O)c1nnsn1

conformer	shape	relative energy (kJ/mol)
1	C1-O2-C3-N4 0°; N6-C7-N8-C9 0°; C7-N8-C9-O10 0°; N8-C9-C11-N12 1°; hydrogen bond N6-H···O10 2.09 Å	0.00
2	C1-O2-C3-N4 -1°; N6-C7-N8-C9 0°; C7-N8-C9-O10 0°; N8-C9-C11-N12 180°; hydrogen bond N6-H···O10 2.10 Å	4.59

## O=[N+]([O-])c1ccc(CSCCCl)cc1

conformer	shape	relative energy (kJ/mol)
1	O1-N2-C4-C5 -180°; C6-C7-C8-S9 -111°; C7-C8-S9-C10 57°; C8-S9-C10-C11 74°; S9-C10-C11-Cl12 -179°	0.00
2	O1-N2-C4-C5 0°; C6-C7-C8-S9 -108°; C7-C8-S9-C10 61°; C8-S9-C10-C11 -93°; S9-C10-C11-Cl12 -180°	0.34
3	O1-N2-C4-C5 -180°; C6-C7-C8-S9 -67°; C7-C8-S9-C10 -57°; C8-S9-C10-C11 -90°; S9-C10-C11-Cl12 71°	1.07
4	O1-N2-C4-C5 1°; C6-C7-C8-S9 71°; C7-C8-S9-C10 62°; C8-S9-C10-C11 178°; S9-C10-C11-Cl12 180°	5.38
5	O1-N2-C4-C5 178°; C6-C7-C8-S9 -60°; C7-C8-S9-C10 -55°; C8-S9-C10-C11 -63°; S9-C10-C11-Cl12 -62°	5.51

## c1cc(OCc2cnoc2)n[nH]1

conformer	shape	relative energy (kJ/mol)
1	C2-C3-O4-C5 174°; C3-O4-C5-C6 -77°; O4-C5-C6-C7 -79°	0.00
2	C2-C3-O4-C5 179°; C3-O4-C5-C6 179°; O4-C5-C6-C7 -72°	2.80
3	C2-C3-O4-C5 0°; C3-O4-C5-C6 180°; O4-C5-C6-C7 -180°	15.25
4	C2-C3-O4-C5 2°; C3-O4-C5-C6 74°; O4-C5-C6-C7 -165°	16.16
5	C2-C3-O4-C5 0°; C3-O4-C5-C6 180°; O4-C5-C6-C7 1°	19.22

## N#C[C@H](O)CC(=O)CCCl

conformer	shape	relative energy (kJ/mol)
1	C2-C3-O4-H12 -66°; C2-C3-C5-C6 64°; C3-C5-C6-O7 18°; C5-C6-C8-C9 -174°; C6-C8-C9-Cl10 179°; hydrogen bond O4-H···O7 2.02 Å	0.00
2	C2-C3-O4-H12 171°; C2-C3-C5-C6 -178°; C3-C5-C6-O7 -2°; C5-C6-C8-C9 -122°; C6-C8-C9-Cl10 65°; hydrogen bond O4-H···O7 2.13 Å	1.36
3	C2-C3-O4-H12 -63°; C2-C3-C5-C6 67°; C3-C5-C6-O7 8°; C5-C6-C8-C9 114°; C6-C8-C9-Cl10 -66°; hydrogen bond O4-H···O7 2.05 Å	2.16
4	C2-C3-O4-H12 172°; C2-C3-C5-C6 -177°; C3-C5-C6-O7 -4°; C5-C6-C8-C9 178°; C6-C8-C9-Cl10 179°; hydrogen bond O4-H···O7 2.12 Å	2.26